# Bonds broken and formed (calculated, isolated molecules, 298.15 K, bond dissociation enthalpies in kcal/mol, ±0.4 kcal/mol)

CC(C=O)[N+](=O)[O-] + hydrogen, [H][H] -> formaldehyde, C=O + CC[N+](=O)[O-]: ΔH -4.1 kcal/mol
  broken: C-C in CC(C=O)[N+](=O)[O-] 75.6, H-H in hydrogen, [H][H] 104.1
  formed: C-H in formaldehyde, C=O 88.1, C-H in CC[N+](=O)[O-] 95.7

CC(N)C=O + hydrogen bromide, Br -> CC(Br)C=O + ammonia, N: ΔH -3.1 kcal/mol
  broken: C-N in CC(N)C=O 76.5, Br-H in hydrogen bromide, Br 87.2
  formed: C-Br in CC(Br)C=O 59.6, N-H in ammonia, N 107.2